Computed isomers (gas phase, 298.15 K, from a machine-learned potential, ±1 kJ/mol)

C12H16N6OS:

isomer	enthalpy above the lowest of these (kJ/mol)
C#C[C@H]1CCNC[C@H]1N[C@](C=C)(/C=N/O)c1nnsn1	0
C#C[C@H]1CCNC[C@@H]1N[C@](C=C)(/C=N/O)c1nnsn1	3
C#C[C@H]1CCNC[C@H]1N[C@@](C=C)(/C=N\O)c1nnsn1	8
C#C[C@H]1CCNC[C@@H]1N[C@](C=C)(/C=N\O)c1nnsn1	16

C7H11BrO2:

isomer	enthalpy above the lowest of these (kJ/mol)
O=C[C@H]1CCCC[C@@]1(O)Br	0
O=C[C@H]1CCCC[C@]1(O)Br	0